# Calculated bond strengths (isolated molecules, 298.15 K, ±0.5 kcal/mol)

## CC(C)(C)CC#CCS

| bond | radicals formed | bond dissociation enthalpy (kcal/mol) |
| --- | --- | --- |
| C-S | [CH2]C#CCC(C)(C)C + sulfanyl radical ([SH]) | 61.7 |
| C-C | tert-butyl radical (C[C](C)C) + [CH2]C#CCS | 76.8 |
| C-H | CC(C)(C)CC#C[CH]S + hydrogen atom ([H]) | 84.0 |
| S-H | CC(C)(C)CC#CC[S] + hydrogen atom ([H]) | 87.4 |
| C-C | methyl radical ([CH3]) + C[C](C)CC#CCS | 88.9 |
| C-H | CC(C)(C)[CH]C#CCS + hydrogen atom ([H]) | 89.7 |
| C-H | [CH2]C(C)(C)CC#CCS + hydrogen atom ([H]) | 102.6 |
| C-C | [C]#CCC(C)(C)C + [CH2]S | 116.6 |
| C-C | [CH2]C(C)(C)C + [C]#CCS | 126.8 |

## CC(C)CC#CCBr

| bond | radicals formed | bond dissociation enthalpy (kcal/mol) |
| --- | --- | --- |
| C-Br | [CH2]C#CCC(C)C + bromine atom ([Br]) | 57.1 |
| C-C | isopropyl radical (C[CH]C) + [CH2]C#CCBr | 77.2 |
| C-H | CC(C)CC#C[CH]Br + hydrogen atom ([H]) | 87.9 |
| C-H | CC(C)[CH]C#CCBr + hydrogen atom ([H]) | 89.2 |
| C-C | methyl radical ([CH3]) + C[CH]CC#CCBr | 90.0 |
| C-H | C[C](C)CC#CCBr + hydrogen atom ([H]) | 97.8 |
| C-H | [CH2]C(C)CC#CCBr + hydrogen atom ([H]) | 102.2 |
| C-C | [C]#CCC(C)C + [CH2]Br | 122.0 |
| C-C | [CH2]C(C)C + [C]#CCBr | 126.8 |

## CC(C)CC#CCC(=O)O

| bond | radicals formed | bond dissociation enthalpy (kcal/mol) |
| --- | --- | --- |
| C-C | isopropyl radical (C[CH]C) + [CH2]C#CCC(=O)O | 78.3 |
| C-C | [CH2]C#CCC(C)C + O=[C]O | 79.4 |
| C-H | CC(C)CC#C[CH]C(=O)O + hydrogen atom ([H]) | 84.1 |
| C-H | CC(C)[CH]C#CCC(=O)O + hydrogen atom ([H]) | 89.6 |
| C-C | methyl radical ([CH3]) + C[CH]CC#CCC(=O)O | 90.0 |
| C-H | C[C](C)CC#CCC(=O)O + hydrogen atom ([H]) | 97.9 |
| C-H | [CH2]C(C)CC#CCC(=O)O + hydrogen atom ([H]) | 101.8 |
| C-O | CC(C)CC#CC[C]=O + hydroxyl radical ([OH]) | 108.9 |
| O-H | CC(C)CC#CCC([O])=O + hydrogen atom ([H]) | 109.3 |
| C-C | [C]#CCC(C)C + [CH2]C(=O)O | 118.7 |
| C-C | [CH2]C(C)C + [C]#CCC(=O)O | 126.8 |

## CC(C)CC#CCC(C)C

| bond | radicals formed | bond dissociation enthalpy (kcal/mol) |
| --- | --- | --- |
| C-C | isopropyl radical (C[CH]C) + [CH2]C#CCC(C)C | 77.3 |
| C-H | CC(C)[CH]C#CCC(C)C + hydrogen atom ([H]) | 89.3 |
| C-C | methyl radical ([CH3]) + C[CH]CC#CCC(C)C | 89.9 |
| C-H | C[C](C)CC#CCC(C)C + hydrogen atom ([H]) | 97.8 |
| C-H | [CH2]C(C)CC#CCC(C)C + hydrogen atom ([H]) | 102.0 |
| C-C | [CH2]C(C)C + [C]#CCC(C)C | 125.2 |

## CC(C)CC#CCC(F)(F)F

| bond | radicals formed | bond dissociation enthalpy (kcal/mol) |
| --- | --- | --- |
| C-C | isopropyl radical (C[CH]C) + [CH2]C#CCC(F)(F)F | 78.2 |
| C-C | [CH2]C#CCC(C)C + F[C](F)F | 88.1 |
| C-C | methyl radical ([CH3]) + C[CH]CC#CCC(F)(F)F | 89.9 |
| C-H | CC(C)[CH]C#CCC(F)(F)F + hydrogen atom ([H]) | 90.1 |
| C-H | CC(C)CC#C[CH]C(F)(F)F + hydrogen atom ([H]) | 90.9 |
| C-H | C[C](C)CC#CCC(F)(F)F + hydrogen atom ([H]) | 97.8 |
| C-H | [CH2]C(C)CC#CCC(F)(F)F + hydrogen atom ([H]) | 102.0 |
| C-C | [C]#CCC(C)C + [CH2]C(F)(F)F | 125.7 |
| C-C | [CH2]C(C)C + [C]#CCC(F)(F)F | 127.0 |
| C-F | CC(C)CC#CC[C](F)F + fluorine atom ([F]) | 127.9 |

## CC(C)CC#CCC(N)=O

| bond | radicals formed | bond dissociation enthalpy (kcal/mol) |
| --- | --- | --- |
| C-C | [CH2]C#CCC(C)C + N[C]=O | 76.7 |
| C-C | isopropyl radical (C[CH]C) + [CH2]C#CCC(N)=O | 77.8 |
| C-H | CC(C)CC#C[CH]C(N)=O + hydrogen atom ([H]) | 85.7 |
| C-H | CC(C)[CH]C#CCC(N)=O + hydrogen atom ([H]) | 89.7 |
| C-C | methyl radical ([CH3]) + C[CH]CC#CCC(N)=O | 90.1 |
| C-H | C[C](C)CC#CCC(N)=O + hydrogen atom ([H]) | 98.0 |
| C-N | CC(C)CC#CC[C]=O + amino radical ([NH2]) | 101.0 |
| C-H | [CH2]C(C)CC#CCC(N)=O + hydrogen atom ([H]) | 102.0 |
| N-H | CC(C)CC#CCC([NH])=O + hydrogen atom ([H]) | 114.3 |
| C-C | [C]#CCC(C)C + [CH2]C(N)=O | 121.9 |
| C-C | [CH2]C(C)C + [C]#CCC(N)=O | 126.1 |